Car of single atoms of H and Li, H13Li13, computed:

Start (Å):
H -5.49 0.01 -0.01
Li -3.82 0.03 0.02
H -2.29 0.06 -0.04
Li -0.62 -0.18 0.01
H 1.04 -0.03 0.02
Li 2.64 0.01 0.01
H 4.21 0.04 -0.06
Li 5.52 0.47 -0.07
H 5.48 1.98 0.00
Li 4.15 2.20 0.08
H 2.73 2.28 -0.10
Li 1.97 3.83 0.00
H 0.56 4.39 -0.05
Li -1.06 4.37 -0.00
H -2.39 3.98 -0.06
Li -3.01 2.64 -0.12
H -4.48 2.33 -0.04
Li -5.48 1.64 -0.07
H -1.81 -1.60 -0.13
Li -4.88 -1.69 -0.02
H -4.12 -3.01 0.08
Li -2.51 -3.01 -0.01
H 4.90 -1.79 0.00
Li 1.76 -1.65 -0.05
H 2.60 -3.02 0.09
Li 4.07 -3.03 0.02

Relaxed: H13Li13
Energy released: 191 kcal/mol, ±2%

Relaxed positions (Å):
H -5.80 -0.67 -0.03
Li -4.07 0.21 0.02
H -2.49 0.89 -0.02
Li -0.96 0.06 -0.04
H 0.77 0.20 -0.04
Li 2.40 0.81 0.01
H 3.96 0.00 0.03
Li 6.12 -0.46 -0.01
H 6.43 1.28 0.03
Li 4.75 1.67 0.06
H 3.10 2.51 0.04
Li 2.13 3.90 0.02
H 0.76 4.86 -0.00
Li -0.91 4.70 -0.04
H -2.49 4.12 -0.07
Li -3.23 2.60 -0.05
H -4.94 1.84 -0.01
Li -6.38 0.98 -0.06
H -0.93 -1.75 -0.06
Li -5.37 -2.34 -0.05
H -3.86 -3.00 -0.03
Li -2.18 -2.87 -0.05
H 5.69 -2.14 -0.05
Li 0.92 -1.66 -0.05
H 2.31 -2.60 -0.03
Li 3.94 -1.91 -0.02

Heated to 2200 K, 1.5 ps at each temperature: H9Li7, H2Li3, HLi3 and H